Conformers of C#CC/N=C\C=C/c1ccc(C#N)cc1, calculated (isolated molecules, atoms numbered as in the SMILES, hydrogens last, ±0.4 kJ/mol)

conformer  shape                                                 relative energy (kJ/mol)
1          C2-C3-N4-C5 80°; N4-C5-C6-C7 163°; C6-C7-C8-C9 145°   0.00
2          C2-C3-N4-C5 79°; N4-C5-C6-C7 165°; C6-C7-C8-C9 144°   0.02
3          C2-C3-N4-C5 -67°; N4-C5-C6-C7 167°; C6-C7-C8-C9 144°  0.39